Computed positions (Å), relaxed molecules. Atoms in no particular order

{"atoms": ["H", "S", "C", "C", "H", "H", "N", "C", "C", "C", "H", "H", "C", "N", "H", "H", "H", "C", "H", "H", "C"],
 "positions": [[1.896, -2.213, 0.938], [-3.589, 0.229, 2.125], [1.809, 0.482, -1.101], [-0.171, 0.392, 0.275], [0.227, 1.927, -1.166], [4.144, -0.592, -1.351], [-1.378, 0.972, 0.74], [-2.58, 0.17, 0.652], [0.315, -0.772, 0.865], [-2.394, 1.347, -0.236], [-2.473, -0.809, 0.2], [2.386, 0.975, -1.874], [0.588, 1.015, -0.711], [3.502, -1.256, -0.953], [-0.265, -1.255, 1.641], [-4.709, -0.217, 1.544], [-2.178, 1.142, -1.277], [1.534, -1.304, 0.474], [3.962, -1.815, -0.253], [-2.925, 2.262, -0.018], [2.3, -0.683, -0.514]]}

SMILES: Nc1ccc(N2C[C@@H]2S)cc1

{"atoms": ["F", "H", "C", "H", "O", "N", "H", "C", "H", "C", "H", "F", "O", "C", "C"],
 "positions": [[-0.264, 0.741, 1.884], [0.163, -2.449, -0.662], [-0.046, -0.566, 1.583], [-0.566, -1.193, 2.304], [1.093, -0.917, -1.585], [-1.753, 2.464, -0.98], [1.115, 1.619, 0.014], [0.449, -0.214, -0.849], [1.18, 1.562, -1.758], [-0.71, 1.97, -0.932], [-1.499, -0.43, 0.037], [1.287, -0.786, 1.697], [-0.535, -2.24, -0.026], [-0.5, -0.86, 0.159], [0.587, 1.299, -0.885]]}

SMILES: N#CCC(=O)[C@@H](O)C(F)F

{"atoms": ["C", "H", "H", "C", "H", "H", "C", "H", "C", "H", "C", "H", "C", "C", "H", "H", "H", "C", "C", "C", "H", "H", "H", "H", "H", "C", "H", "C", "C", "C", "H", "H"],
 "positions": [[0.57, 3.056, -4.763], [0.613, -3.401, 4.332], [1.583, 3.451, -4.818], [0.916, 1.935, -1.142], [-2.01, -3.616, 2.775], [0.417, 2.39, -5.611], [-0.384, 0.286, 0.258], [0.467, -4.008, 2.692], [0.764, -0.253, 1.096], [-0.753, 0.7, 2.406], [-0.701, 1.42, -3.327], [1.74, 0.008, 0.701], [0.178, -1.912, 2.878], [-0.125, 1.015, -1.005], [-1.859, -2.979, 4.41], [-0.12, 3.895, -4.874], [-1.741, 0.06, -2.039], [-0.057, 0.888, 1.602], [0.038, -3.305, 3.408], [-0.929, 0.771, -2.119], [1.564, 2.151, -0.301], [-1.337, 1.206, -4.175], [-0.161, -1.11, 3.528], [-1.259, -0.35, 0.239], [0.389, 1.872, 1.606], [0.664, -1.611, 1.672], [-1.501, -4.676, 4.094], [-1.419, -3.668, 3.689], [1.142, 2.582, -2.35], [0.34, 2.338, -3.463], [1.013, -2.42, 1.036], [1.959, 3.288, -2.43]]}

SMILES: CC/C=C/[C@@H]1C[C@H]1c1ccc(C)cc1

{"atoms": ["H", "H", "C", "C", "C", "H", "N", "H", "H", "C", "H", "C", "H", "C", "H", "H", "C", "H", "H", "C"],
 "positions": [[-1.517, 1.624, 3.881], [2.715, -1.437, 1.916], [1.985, -0.885, 2.491], [0.398, -0.415, -2.407], [0.005, 0.465, 2.66], [-0.965, 0.864, 0.387], [-0.437, 0.402, -1.559], [1.447, -0.193, -2.218], [0.234, -1.487, -2.24], [0.96, -0.264, 1.874], [-2.333, -0.461, -1.968], [-0.234, 0.322, -0.201], [-1.852, 0.894, -3.007], [0.777, -0.31, 0.429], [0.179, -0.183, -3.447], [2.097, -0.844, 3.563], [-0.812, 1.084, 3.299], [-2.347, 1.197, -1.339], [1.513, -0.878, -0.123], [-1.816, 0.506, -1.991]]}

SMILES: C#CC(=C)/C=C/N(C)C